Deprotonation enthalpy by substituent, computed (isolated molecules, 298.15 K, ±3 kJ/mol)

substituent: molecule, product, deprotonation enthalpy (kJ/mol)
carbamoyl: CSc1cccc(C(=O)CC(N)=O)c1, CSc1cccc(C(=O)[CH-]C(N)=O)c1, 1402
methylsulfonyl: CSc1cccc(C(=O)CS(C)(=O)=O)c1, CSc1cccc(C(=O)[CH-]S(C)(=O)=O)c1, 1404
acetyl: CSc1cccc(C(=O)CC(C)=O)c1, CSc1cccc(C(=O)[CH-]C(C)=O)c1, 1410
mercapto: CSc1cccc(C(=O)CS)c1, CSc1cccc(C(=O)[CH-]S)c1, 1451
bromo: CSc1cccc(C(=O)CBr)c1, CSc1cccc(C(=O)[CH-]Br)c1, 1459
chloro: CSc1cccc(C(=O)CCl)c1, CSc1cccc(C(=O)[CH-]Cl)c1, 1460
hydroxy: CSc1cccc(C(=O)CO)c1, CSc1cccc(C(=O)[CH-]O)c1, 1471
tert-butyl: CSc1cccc(C(=O)CC(C)(C)C)c1, CSc1cccc(C(=O)[CH-]C(C)(C)C)c1, 1486
methoxy: COCC(=O)c1cccc(SC)c1, CO[CH-]C(=O)c1cccc(SC)c1, 1487
dimethylamino: CSc1cccc(C(=O)CN(C)C)c1, CSc1cccc(C(=O)[CH-]N(C)C)c1, 1492
ethyl: CCCC(=O)c1cccc(SC)c1, CC[CH-]C(=O)c1cccc(SC)c1, 1497
methyl: CCC(=O)c1cccc(SC)c1, C[CH-]C(=O)c1cccc(SC)c1, 1503